Bond dissociation enthalpies, calculated (gas phase, 298.15 K, ±0.018 eV)

O=C(S)CCF:

bond: radicals formed | bond dissociation enthalpy (eV)
- C-F: [CH2]CC(=O)S + [F] | 4.856
- C-H: O=C(S)C[CH]F + [H] | 4.350
- C-H: O=C(S)[CH]CF + [H] | 4.090
- S-H: O=C([S])CCF + [H] | 3.855
- C-C: [CH2]C(=O)S + [CH2]F | 3.739
- C-C: O=[C]S + [CH2]CF | 3.515
- C-S: O=[C]CCF + [SH] | 3.236

O=C(S)CCO:

- O-H: [O]CCC(=O)S + [H] | 4.671
- C-O: [CH2]CC(=O)S + [OH] | 4.166
- C-H: O=C(S)[CH]CO + [H] | 4.113
- C-H: O=C(S)C[CH]O + [H] | 4.112
- S-H: O=C([S])CCO + [H] | 3.858
- C-C: [CH2]C(=O)S + [CH2]O | 3.632
- C-C: O=[C]S + [CH2]CO | 3.615
- C-S: O=[C]CCO + [SH] | 3.256

O=C(S)CS:

- S-H: O=C(S)C[S] + [H] | 3.804
- S-H: O=C([S])CS + [H] | 3.688
- C-H: O=C(S)[CH]S + [H] | 3.556
- C-S: O=[C]CS + [SH] | 3.189
- C-C: O=[C]S + [CH2]S | 3.173
- C-S: [CH2]C(=O)S + [SH] | 2.949